# Computed electron affinities of radicals (gas phase, 298.15 K, machine-learned potential, ±1.9 kJ/mol)

radical,anion,electron affinity (kJ/mol)
[O]S(=O)(=O)C[SiH3],O=S(=O)([O-])C[SiH3],449
O=S(=O)(O)[CH][SiH3],O=S(=O)(O)[CH-][SiH3],277
[O]S(=O)(=O)Cc1ccc(F)cc1,O=S(=O)([O-])Cc1ccc(F)cc1,456
O=S(=O)(O)[CH]c1ccc(F)cc1,O=S(=O)(O)[CH-]c1ccc(F)cc1,238
[O]S(=O)(=O)C[N+](=O)[O-],O=[N+]([O-])CS(=O)(=O)[O-],512
O=[N+]([O-])c1ccc([CH]S(=O)(=O)O)cc1,O=[N+]([O-])c1ccc([CH-]S(=O)(=O)O)cc1,307
[O]S(=O)(=O)Cc1ccc([N+](=O)[O-])cc1,O=[N+]([O-])c1ccc(CS(=O)(=O)[O-])cc1,485
[C]#CCCS(C)(=O)=O,[C-]#CCCS(C)(=O)=O,341
C#CC[CH]S(C)(=O)=O,C#CC[CH-]S(C)(=O)=O,216
C#CCCS([CH2])(=O)=O,C#CCCS([CH2-])(=O)=O,234
C=CC[CH]S(C)(=O)=O,C=CC[CH-]S(C)(=O)=O,201
CC#C[CH]S(C)(=O)=O,CC#C[CH-]S(C)(=O)=O,209
[CH2]S(=O)(=O)CC#CC,[CH2-]S(=O)(=O)CC#CC,225
[CH2]C(=O)CCS(C)(=O)=O,[CH2-]C(=O)CCS(C)(=O)=O,245
CC(=O)[CH]CS(C)(=O)=O,CC(=O)[CH-]CS(C)(=O)=O,252
CC(=O)C[CH]S(C)(=O)=O,CC(=O)C[CH-]S(C)(=O)=O,221
[CH2]S(=O)(=O)CCC(C)=O,[CH2-]S(=O)(=O)CCC(C)=O,231